Tautomeric equilibria (computed, gas phase, 298.15 K, machine-learned potential, ±0.03 eV)

| tautomer A | tautomer B | ΔH (A to B) (eV) | ΔG (A to B) (eV) |
| --- | --- | --- | --- |
| CC(C)(C)c1nc(C(O)=Nc2cnncn2)c(N)s1 | CC(C)(C)c1nc(C(=O)Nc2cnncn2)c(N)s1 | -0.482 | -0.500 |
| CC(C)(C)C1=NC(C(=O)Nc2cnncn2)C(=N)S1 | CC(C)(C)c1nc(C(=O)Nc2cnncn2)c(N)s1 | -0.746 | -0.745 |
| CC(C)(C)C1=NC(=C(O)Nc2cnncn2)C(=N)S1 | CC(C)(C)c1nc(C(=O)Nc2cnncn2)c(N)s1 | -0.665 | -0.685 |
| CC(C)(C)C1=NC(C(=O)N=c2cn[nH]cn2)C(=N)S1 | CC(C)(C)c1nc(C(=O)Nc2cnncn2)c(N)s1 | -1.297 | -1.298 |
| CC(C)(C)c1nc(CN=O)nnc1C(F)(F)F | CC(C)(C)c1nc(C=NO)nnc1C(F)(F)F | -0.656 | -0.647 |
| CC(C)(C)C1=NC(=C=NO)NN=C1C(F)(F)F | CC(C)(C)c1nc(C=NO)nnc1C(F)(F)F | -1.504 | -1.479 |
| CC(C)(C)C1=NC(=CN=O)NN=C1C(F)(F)F | CC(C)(C)c1nc(C=NO)nnc1C(F)(F)F | -0.591 | -0.624 |
| CC(C)(C)C1=C(C(F)(F)F)N=NC(=C=NO)N1 | CC(C)(C)c1nc(C=NO)nnc1C(F)(F)F | -1.818 | -1.796 |
| CC(C)(C)c1nc(NO)n(C(=N)O)n1 | CC(C)(C)c1nc(NO)n(C(N)=O)n1 | -0.603 | -0.663 |
| CC(C)(C)c1nn(C(N)=O)c(=NO)[nH]1 | CC(C)(C)c1nc(NO)n(C(N)=O)n1 | -0.328 | -0.307 |
| CC(C)(C)c1nc(=NO)n(C(N)=O)[nH]1 | CC(C)(C)c1nc(NO)n(C(N)=O)n1 | -0.638 | -0.665 |
| CC(C)(C)c1nc(=NO)n(C(=N)O)[nH]1 | CC(C)(C)c1nc(NO)n(C(N)=O)n1 | -1.278 | -1.322 |
| CC(C)(C)c1[nH]cc(C=NO)c2cc(=O)ccc1-2 | CC(C)(C)c1ncc(C=NO)c2cc(O)ccc12 | -0.648 | -0.643 |
| CC(C)(C)c1ncc(CN=O)c2c1C=CC(=O)C2 | CC(C)(C)c1ncc(C=NO)c2cc(O)ccc12 | -1.204 | -1.171 |
| CC(C)(C)c1[nH]cc(CN=O)c2cc(=O)ccc1-2 | CC(C)(C)c1ncc(C=NO)c2cc(O)ccc12 | -1.374 | -1.354 |
| CC(C)(C)c1ncc(C=NO)c2c1C=CC(=O)C2 | CC(C)(C)c1ncc(C=NO)c2cc(O)ccc12 | -0.468 | -0.448 |